Distorted molecules, computed positions (Å) and forces (kJ/mol/Å, ±0.9). Atoms in the order of the SMILES, hydrogens last

# O=C(O)CC[C@H](Br)[C@H]1CO1

Energy above the relaxed shape: 56.6 kJ/mol

atom x y z Fx Fy Fz
O1 2.021 1.173 -0.750 0.7 0.0 -2.4
C2 1.213 1.719 -0.044 -1.5 11.6 10.7
O3 1.566 2.574 0.934 7.1 0.7 2.4
C4 -0.280 1.572 -0.134 30.4 -6.0 -124.8
C5 -0.667 0.570 -1.283 -396.0 -223.3 833.7
C6 -0.275 -0.871 -0.813 32.1 64.4 -101.3
Br7 -0.906 -2.101 -2.197 -0.2 -15.8 -2.8
C8 -0.816 -1.365 0.493 -15.2 43.0 -10.4
C9 -0.051 -2.300 1.307 4.4 2.3 -2.4
O10 -0.095 -0.907 1.645 -0.2 -4.6 1.6
H11 2.531 2.614 0.924 -1.8 0.2 1.6
H12 -0.683 2.551 -0.393 3.0 10.3 7.2
H13 -0.650 1.339 0.864 -13.8 -28.3 -23.0
H14 -0.309 0.798 -2.142 229.0 140.6 -533.6
H15 -1.804 0.558 -1.248 121.3 17.0 -60.6
H16 0.808 -0.955 -0.824 2.4 -11.9 5.3
H17 -1.896 -1.339 0.600 -0.2 -1.3 0.9
H18 0.906 -2.649 0.940 -0.5 0.6 -0.1
H19 -0.568 -2.949 2.000 -0.8 0.3 -2.3

# C=C(C)[C@H]1C(=O)N[C@H]1SC

Energy above the relaxed shape: 701.6 kJ/mol

atom x y z Fx Fy Fz
C1 0.914 1.656 0.849 734.6 -1535.3 1313.5
C2 0.327 0.388 1.384 -519.1 1376.5 -1502.2
C3 0.641 -0.542 2.125 810.3 -909.3 1035.7
C4 -1.033 0.067 0.436 96.1 373.3 541.8
C5 -1.484 1.085 -0.739 99.9 -921.8 258.9
O6 -1.712 2.177 -0.853 -122.4 753.5 -114.2
N7 -1.716 -0.062 -1.499 344.5 104.6 765.9
C8 -1.123 -1.008 -0.519 -42.1 -145.1 -259.9
S9 0.289 -1.884 -1.223 67.1 78.4 35.0
C10 1.216 -0.458 -1.932 172.3 -424.1 301.7
H11 1.863 1.785 1.663 -204.5 45.9 -254.7
H12 0.568 2.339 0.440 -578.2 1036.9 -686.9
H13 1.789 -0.231 2.578 -252.7 -69.8 -51.2
H14 0.007 -0.592 3.044 29.0 -53.8 -59.1
H15 0.945 -1.548 1.718 -107.2 74.1 13.0
H16 -1.789 0.041 1.368 79.7 -15.0 -242.7
H17 -2.095 -0.055 -2.295 -344.0 -82.8 -764.5
H18 -1.725 -1.827 -0.194 -84.9 -41.6 -1.5
H19 0.635 -0.088 -2.609 -305.5 288.8 -354.2
H20 1.754 0.104 -1.254 3.9 166.2 156.6
H21 1.999 -0.967 -2.393 122.9 -99.6 -130.9